Reaction thermochemistry (computed, isolated molecules, 298.15 K, from a machine-learned potential, ±0.8 kcal/mol)

| reaction | type | reaction enthalpy (kcal/mol) | Gibbs energy of reaction (kcal/mol) |
| --- | --- | --- | --- |
| COC(=O)CCCCS(C)(=O)=O + chlorine (ClCl) ⇌ COC(=O)CC(Cl)CCS(C)(=O)=O + hydrogen chloride (Cl) | chlorination of a saturated carbon | -30.0 | -30.2 |
| COC(=O)CCCCS(C)(=O)=O + chlorine (ClCl) ⇌ COC(=O)CCCCS(=O)(=O)CCl + hydrogen chloride (Cl) | chlorination of a saturated carbon | -22.6 | -22.4 |